Conformers (calculated, gas phase, atoms numbered as in the SMILES, hydrogens last, ±0.004 eV):

**CSCNC(=O)[C@H](N)C(C)=O**

| conformer | shape | energy above the lowest (eV) |
| --- | --- | --- |
| 1 | C1-S2-C3-N4 62°; S2-C3-N4-C5 -106°; C3-N4-C5-O6 -6°; N4-C5-C7-N8 3°; C5-C7-N8-H19 -116°; hydrogen bond N4-H···N8 2.09 Å; hydrogen bond N8-H···O11 2.10 Å | 0.000 |
| 2 | C1-S2-C3-N4 64°; S2-C3-N4-C5 -107°; C3-N4-C5-O6 -6°; N4-C5-C7-N8 -2°; C5-C7-N8-H19 -108°; hydrogen bond N4-H···N8 2.09 Å; hydrogen bond N8-H···O11 2.13 Å | 0.001 |
| 3 | C1-S2-C3-N4 -66°; S2-C3-N4-C5 105°; C3-N4-C5-O6 5°; N4-C5-C7-N8 16°; C5-C7-N8-H19 107°; hydrogen bond N4-H···N8 2.12 Å; hydrogen bond N8-H···O11 2.07 Å | 0.005 |
| 4 | C1-S2-C3-N4 -66°; S2-C3-N4-C5 -84°; C3-N4-C5-O6 -9°; N4-C5-C7-N8 18°; C5-C7-N8-H19 99°; hydrogen bond N4-H···N8 2.14 Å; hydrogen bond N8-H···O11 2.08 Å | 0.051 |

**C[Si](C)(C)N1CS[C@H]2NC[C@H](C(=O)CCSc3ccccc3)[C@H]21**

| conformer | shape | energy above the lowest (eV) |
| --- | --- | --- |
| 1 | C1-Si2-N5-C6 -33°; C10-C11-C12-O13 -8°; C11-C12-C14-C15 171°; C12-C14-C15-S16 -137°; C14-C15-S16-C17 64° | 0.000 |
| 2 | C1-Si2-N5-C6 -37°; C10-C11-C12-O13 -92°; C11-C12-C14-C15 -146°; C12-C14-C15-S16 67°; C14-C15-S16-C17 64° | 0.051 |
| 3 | C1-Si2-N5-C6 -157°; C10-C11-C12-O13 -14°; C11-C12-C14-C15 -21°; C12-C14-C15-S16 -67°; C14-C15-S16-C17 132° | 0.101 |
| 4 | C1-Si2-N5-C6 84°; C10-C11-C12-O13 -83°; C11-C12-C14-C15 162°; C12-C14-C15-S16 -67°; C14-C15-S16-C17 -66° | 0.212 |

**O=C(/C=C(\O)[N+](=O)[O-])Cc1ccccc1**

| conformer | shape | energy above the lowest (eV) |
| --- | --- | --- |
| 1 | O1-C2-C3-C4 1°; C3-C4-O5-H17 0°; C3-C4-N6-O7 -2°; O1-C2-C9-C10 117°; C2-C9-C10-C11 108°; hydrogen bond O5-H···O1 1.65 Å | 0.000 |
| 2 | O1-C2-C3-C4 0°; C3-C4-O5-H17 0°; C3-C4-N6-O7 178°; O1-C2-C9-C10 -109°; C2-C9-C10-C11 -109°; hydrogen bond O5-H···O1 1.65 Å | 0.000 |
| 3 | O1-C2-C3-C4 0°; C3-C4-O5-H17 0°; C3-C4-N6-O7 -177°; O1-C2-C9-C10 -119°; C2-C9-C10-C11 -111°; hydrogen bond O5-H···O1 1.65 Å | 0.000 |
| 4 | O1-C2-C3-C4 0°; C3-C4-O5-H17 0°; C3-C4-N6-O7 -180°; O1-C2-C9-C10 6°; C2-C9-C10-C11 90°; hydrogen bond O5-H···O1 1.65 Å | 0.052 |

**CC(=O)O[C@H]1C[C@H](O)CCC1=O**

| conformer | shape | energy above the lowest (eV) |
| --- | --- | --- |
| 1 | C1-C2-O4-C5 173°; C2-O4-C5-C6 167°; C6-C7-O8-H20 176° | 0.000 |
| 2 | C1-C2-O4-C5 -171°; C2-O4-C5-C6 -70°; C6-C7-O8-H20 175° | 0.076 |
| 3 | C1-C2-O4-C5 -173°; C2-O4-C5-C6 -71°; C6-C7-O8-H20 64° | 0.082 |
| 4 | C1-C2-O4-C5 172°; C2-O4-C5-C6 162°; C6-C7-O8-H20 66° | 0.190 |
| 5 | C1-C2-O4-C5 172°; C2-O4-C5-C6 163°; C6-C7-O8-H20 -176° | 0.196 |

**CC(=O)O[C@H]1C[C@@H](O)CCC1=O**

| conformer | shape | energy above the lowest (eV) |
| --- | --- | --- |
| 1 | C1-C2-O4-C5 172°; C2-O4-C5-C6 166°; C6-C7-O8-H20 -59° | 0.000 |
| 2 | C1-C2-O4-C5 173°; C2-O4-C5-C6 166°; C6-C7-O8-H20 -179° | 0.000 |
| 3 | C1-C2-O4-C5 180°; C2-O4-C5-C6 85°; C6-C7-O8-H20 -61° | 0.063 |
| 4 | C1-C2-O4-C5 -180°; C2-O4-C5-C6 88°; C6-C7-O8-H20 -177° | 0.075 |
| 5 | C1-C2-O4-C5 -171°; C2-O4-C5-C6 -71°; C6-C7-O8-H20 59° | 0.098 |

**O=C(/C=C(/O)C1CC1)C[N+](=O)[O-]**

| conformer | shape | energy above the lowest (eV) |
| --- | --- | --- |
| 1 | O1-C2-C3-C4 3°; C3-C4-O5-H14 0°; C3-C4-C6-C7 147°; O1-C2-C9-N10 -171°; C2-C9-N10-O11 -91° | 0.000 |
| 2 | O1-C2-C3-C4 -6°; C3-C4-O5-H14 177°; C3-C4-C6-C7 -148°; O1-C2-C9-N10 160°; C2-C9-N10-O11 -82° | 0.123 |
| 3 | O1-C2-C3-C4 2°; C3-C4-O5-H14 180°; C3-C4-C6-C7 144°; O1-C2-C9-N10 -177°; C2-C9-N10-O11 -91° | 0.124 |